**Bond dissociation enthalpies of NCC1CCC(=O)C(CO)C1 (computed, gas phase, 298.15 K, ±2 kJ/mol)**

bond	radicals formed	bond dissociation enthalpy (kJ/mol)
C-N	[NH2] + [CH2]C1CCC(=O)C(CO)C1	360
C-C	[CH2]N + O=C1CC[CH]CC1CO	343
C-C	NCC1C[CH]C(=O)CC1 + [CH2]O	337
C-O	[CH2]C1CC(CN)CCC1=O + [OH]	407
N-H	[NH]CC1CCC(=O)C(CO)C1 + [H]	416
C-H	N[CH]C1CCC(=O)C(CO)C1 + [H]	386
C-H	NC[C]1CCC(=O)C(CO)C1 + [H]	410
C-H	NCC1[CH]CC(=O)C(CO)C1 + [H]	414
C-H	NCC1C[CH]C(=O)C(CO)C1 + [H]	382
C-H	NCC1CCC(=O)[C](CO)C1 + [H]	377
C-H	NCC1CCC(=O)C([CH]O)C1 + [H]	397
O-H	NCC1CCC(=O)C(C[O])C1 + [H]	448
C-H	NCC1[CH]C(CO)C(=O)CC1 + [H]	415